Bonds broken and formed, calculated (isolated molecules, 298.15 K, bond dissociation enthalpies in kcal/mol, from a machine-learned potential, ±0.5 kcal/mol)

Clc1cocn1 + F (hydrogen fluoride) → Fc1nc(Cl)co1 + [H][H] (hydrogen); broken C-H in Clc1cocn1 119.6, F-H in F (hydrogen fluoride) 136.3; formed C-F in Fc1nc(Cl)co1 131.3, H-H in [H][H] (hydrogen) 104.1; ΔH 255.9 - 235.4 = 20.5 kcal/mol

CC#Cc1ccc[nH]1 + Cl (hydrogen chloride) → ClCC#Cc1ccc[nH]1 + [H][H] (hydrogen); broken C-H in CC#Cc1ccc[nH]1 87.2, Cl-H in Cl (hydrogen chloride) 103.0; formed C-Cl in ClCC#Cc1ccc[nH]1 66.4, H-H in [H][H] (hydrogen) 104.1; ΔH 190.2 - 170.5 = 19.7 kcal/mol